# Computed binding of pairs of molecules (gas phase, best geometry found, against the relaxed molecules far apart, from a machine-learned potential, ±0.004 eV)

pair	interaction energy (eV)	closest contact
O=CC#[N+][O-] with C1CO1 (ethylene oxide)	-0.255	O···H 2.63 Å
c1ccoc1 (furan) with Oc1ccccn1 (2-hydroxypyridine)	-0.256	O···H 1.91 Å

13
O=CC#[N+][O-] and C1CO1, interaction energy -0.255 eV
O 0.4354 -0.8154 1.9281
C 1.0056 -1.0833 0.9009
C 2.0246 -0.2253 0.3071
N 2.7492 0.1635 -0.5262
O 3.5177 0.6428 -1.3072
H 0.8214 -2.0048 0.3390
C -1.9652 -0.0851 -0.1193
C -1.1265 1.0956 -0.2923
O -0.7457 -0.1597 -0.8687
H -1.9408 -0.6050 0.8298
H -2.8616 -0.1944 -0.7134
H -1.4073 1.8514 -1.0123
H -0.5067 1.4197 0.5344

21
c1ccoc1 and Oc1ccccn1, interaction energy -0.256 eV
C -3.3985 -2.0723 -1.4672
C -2.6281 -2.5383 -0.3504
C -1.6132 -1.6581 -0.1926
O -1.6957 -0.6730 -1.1347
C -2.7906 -0.9448 -1.9006
H -4.2821 -2.5182 -1.8863
H -2.8092 -3.4109 0.2504
H -0.7853 -1.5616 0.4848
H -2.9924 -0.2508 -2.6946
O 0.2308 1.4649 -1.1040
C 1.1066 1.3214 -0.0979
C 2.0838 2.3106 0.0645
C 2.9826 2.1640 1.1001
C 2.8880 1.0493 1.9357
C 1.8850 0.1343 1.6826
N 0.9985 0.2565 0.6819
H -0.3845 0.7156 -1.0795
H 2.1087 3.1507 -0.6120
H 3.7510 2.9069 1.2600
H 3.5714 0.8995 2.7573
H 1.7730 -0.7458 2.3024